**Conformers, computed (gas phase, atoms numbered as in the SMILES, hydrogens last, from a machine-learned potential, ±0.004 eV)**

NN(c1nnno1)[C@H](O)NC(=O)O

conformer: shape, energy above the lowest (eV)
1: H14-N1-N2-C3 -59°; N1-N2-C3-N4 -9°; N1-N2-C8-O9 27°; N2-C8-O9-H17 -24°; N2-C8-N10-C11 54°; hydrogen bond N1-H···O12 2.19 Å, 0.000
2: H14-N1-N2-C3 -48°; N1-N2-C3-N4 166°; N1-N2-C8-O9 -78°; N2-C8-O9-H17 -179°; N2-C8-N10-C11 -99°; hydrogen bond N10-H···N4 2.16 Å, 0.078
3: H14-N1-N2-C3 -57°; N1-N2-C3-N4 175°; N1-N2-C8-O9 131°; N2-C8-O9-H17 66°; N2-C8-N10-C11 -72°; hydrogen bond O9-H···N4 2.14 Å, 0.081
4: H14-N1-N2-C3 50°; N1-N2-C3-N4 -165°; N1-N2-C8-O9 66°; N2-C8-O9-H17 -180°; N2-C8-N10-C11 -112°, 0.084
5: H14-N1-N2-C3 -77°; N1-N2-C3-N4 4°; N1-N2-C8-O9 -175°; N2-C8-O9-H17 -76°; N2-C8-N10-C11 77°; hydrogen bond O9-H···O12 2.02 Å, 0.104

NNC#CN1CC[C@H](CF)C1(N)N

1: H14-N1-N2-C3 -33°; C7-C8-C9-F10 66°; C8-C11-N12-H24 -155°; C8-C11-N13-H26 176°, 0.000
2: H14-N1-N2-C3 -81°; C7-C8-C9-F10 66°; C8-C11-N12-H24 88°; C8-C11-N13-H26 176°, 0.014
3: H14-N1-N2-C3 -82°; C7-C8-C9-F10 -48°; C8-C11-N12-H24 61°; C8-C11-N13-H26 64°, 0.022
4: H14-N1-N2-C3 -33°; C7-C8-C9-F10 58°; C8-C11-N12-H24 51°; C8-C11-N13-H26 92°, 0.067
5: H14-N1-N2-C3 -33°; C7-C8-C9-F10 69°; C8-C11-N12-H24 -72°; C8-C11-N13-H26 178°, 0.087

NNC#CNc1nnsn1

1: H11-N1-N2-C3 -34°; C4-N5-C6-N7 179°, 0.000
2: H11-N1-N2-C3 -34°; C4-N5-C6-N7 -1°, 0.042
3: H11-N1-N2-C3 -92°; C4-N5-C6-N7 -180°, 0.103
4: H11-N1-N2-C3 -91°; C4-N5-C6-N7 3°, 0.144

NNC#Cc1ccc2csnc2c1Cl

1: H15-N1-N2-C3 33°, 0.000
2: H15-N1-N2-C3 -82°, 0.022
3: H15-N1-N2-C3 -150°, 0.107

NNC#Cc1cnoc1N

1: H11-N1-N2-C3 32°; O8-C9-N10-H15 27°, 0.000
2: H11-N1-N2-C3 -32°; O8-C9-N10-H15 -27°, 0.007
3: H11-N1-N2-C3 -90°; O8-C9-N10-H15 -28°, 0.098
4: H11-N1-N2-C3 95°; O8-C9-N10-H15 -28°, 0.114

NN/C(=C\[C@H]1NCCCCO1)c1ccccc1

1: H18-N1-N2-C3 -79°; N1-N2-C3-C4 5°; C3-C4-C5-N6 179°; N2-C3-C12-C13 -40°; hydrogen bond N1-H···O11 1.97 Å, 0.000
2: H18-N1-N2-C3 31°; N1-N2-C3-C4 -131°; C3-C4-C5-N6 -29°; N2-C3-C12-C13 -141°; hydrogen bond N2-H···N6 2.04 Å, 0.029
3: H18-N1-N2-C3 30°; N1-N2-C3-C4 -134°; C3-C4-C5-N6 34°; N2-C3-C12-C13 38°; hydrogen bond N2-H···N6 2.08 Å, 0.032
4: H18-N1-N2-C3 -84°; N1-N2-C3-C4 -131°; C3-C4-C5-N6 -119°; N2-C3-C12-C13 -143°; hydrogen bond N2-H···O11 1.94 Å, 0.044
5: H18-N1-N2-C3 -33°; N1-N2-C3-C4 135°; C3-C4-C5-N6 -157°; N2-C3-C12-C13 141°; hydrogen bond N2-H···O11 2.01 Å, 0.070